Computed bond lengths and angles (isolated molecules, atoms numbered as in the SMILES, hydrogens last)

NCCCOC[C@@H](c1cc2c(s1)CCSC2)[C@]1(S)CC[C@@H](Cl)CC1:

bond,length (Å)
N1-C2,1.463
C2-C3,1.522
C3-C4,1.513
C4-O5,1.418
O5-C6,1.411
C6-C7,1.530
C7-C8,1.506
C8:C9,1.367
C9:C10,1.428
C10:C11,1.368
C11:S12,1.720
C11-C13,1.499
C13-C14,1.522
C14-S15,1.805
S15-C16,1.807
C7-C17,1.563
C17-S18,1.842
C17-C19,1.536
C19-C20,1.528
C20-C21,1.516
C21-Cl22,1.795
C21-C23,1.515
C23-C24,1.527
S12:C8,1.726
C24-C17,1.534
C16-C10,1.500

angle,value (degrees)
N1-C2-C3,110.9
C2-C3-C4,113.2
C3-C4-O5,108.8
C4-O5-C6,111.8
O5-C6-C7,111.6
C6-C7-C8,110.5
C6-C7-C17,114.8
C8-C7-C17,113.6
C7-C8-C9,129.1
C7-C8-S12,120.8
C9-C8-S12,110.1
C8-C9-C10,113.6
C9-C10-C11,112.6
C9-C10-C16,123.1

NCCCOC[C@@H](c1cc2c(s1)CCSC2)[C@]1(S)CC[C@H](Cl)CC1:

bond,length (Å)
N1-C2,1.460
C2-C3,1.530
C3-C4,1.514
C4-O5,1.418
O5-C6,1.411
C6-C7,1.541
C7-C8,1.504
C8:C9,1.367
C9:C10,1.428
C10:C11,1.368
C11:S12,1.720
C11-C13,1.499
C13-C14,1.522
C14-S15,1.805
S15-C16,1.807
C7-C17,1.556
C17-S18,1.840
C17-C19,1.538
C19-C20,1.525
C20-C21,1.519
C21-Cl22,1.809
C21-C23,1.518
C23-C24,1.524
S12:C8,1.722
C24-C17,1.533
C16-C10,1.500

angle,value (degrees)
N1-C2-C3,116.2
C2-C3-C4,113.9
C3-C4-O5,109.2
C4-O5-C6,113.8
O5-C6-C7,112.4
C6-C7-C8,108.6
C6-C7-C17,113.5
C8-C7-C17,114.2
C7-C8-C9,129.6
C7-C8-S12,120.1
C9-C8-S12,110.1
C8-C9-C10,113.6
C9-C10-C11,112.4
C9-C10-C16,123.0

NCCCOc1ncncc1F:

bond,length (Å)
N1-C2,1.455
C2-C3,1.528
C3-C4,1.513
C4-O5,1.444
O5-C6,1.328
C6:N7,1.320
N7:C8,1.342
C8:N9,1.320
N9:C10,1.346
C10:C11,1.368
C11-F12,1.333
C11:C6,1.404

angle,value (degrees)
N1-C2-C3,116.1
C2-C3-C4,114.5
C3-C4-O5,110.5
C4-O5-C6,119.0
O5-C6-N7,122.7
O5-C6-C11,117.3
N7-C6-C11,120.0
C6-N7-C8,117.1
N7-C8-N9,127.3
C8-N9-C10,115.5
N9-C10-C11,121.7
C10-C11-F12,121.4
C10-C11-C6,118.5
F12-C11-C6,120.1

NCCCS(=O)(=O)c1ncc2ccccc2n1:

bond,length (Å)
N1-C2,1.463
C2-C3,1.526
C3-C4,1.527
C4-S5,1.772
S5=O6,1.432
S5=O7,1.437
S5-C8,1.798
C8:N9,1.354
N9:C10,1.310
C10:C11,1.416
C11:C12,1.412
C12:C13,1.371
C13:C14,1.414
C14:C15,1.372
C15:C16,1.411
C16:N17,1.367
N17:C8,1.302
C16:C11,1.411

angle,value (degrees)
N1-C2-C3,110.9
C2-C3-C4,114.8
C3-C4-S5,111.0
C4-S5-O6,109.1
C4-S5-O7,109.0
C4-S5-C8,103.9
O6-S5-O7,119.8
O6-S5-C8,107.4
O7-S5-C8,106.4
S5-C8-N9,112.5
S5-C8-N17,118.2
N9-C8-N17,129.3
C8-N9-C10,115.1
N9-C10-C11,122.8

NCCNC(=O)c1cc(COc2cc(F)ncn2)n[nH]1:

bond,length (Å)
N1-C2,1.456
C2-C3,1.522
C3-N4,1.448
N4-C5,1.352
C5=O6,1.224
C5-C7,1.477
C7:C8,1.381
C8:C9,1.409
C9-C10,1.488
C10-O11,1.444
O11-C12,1.331
C12:C13,1.397
C13:C14,1.374
C14-F15,1.326
C14:N16,1.320
N16:C17,1.327
C17:N18,1.333
C9:N19,1.337
N19:N20,1.332
N20:C7,1.349
N18:C12,1.330

angle,value (degrees)
N1-C2-C3,110.2
C2-C3-N4,113.0
C3-N4-C5,120.8
N4-C5-O6,124.2
N4-C5-C7,115.7
O6-C5-C7,120.1
C5-C7-C8,135.6
C5-C7-N20,118.2
C8-C7-N20,106.2
C7-C8-C9,104.5
C8-C9-C10,129.7
C8-C9-N19,111.3
C10-C9-N19,119.0
C9-C10-O11,112.1

NCCN[C@@H]1[C@@H](O)[C@@H]2CCSC[C@@H]2C[C@H]1S:

bond,length (Å)
N1-C2,1.456
C2-C3,1.522
C3-N4,1.459
N4-C5,1.462
C5-C6,1.526
C6-O7,1.413
C6-C8,1.521
C8-C9,1.539
C9-C10,1.519
C10-S11,1.818
S11-C12,1.821
C12-C13,1.525
C13-C14,1.532
C14-C15,1.523
C15-S16,1.821
C15-C5,1.529
C13-C8,1.538

angle,value (degrees)
N1-C2-C3,114.9
C2-C3-N4,109.9
C3-N4-C5,116.4
N4-C5-C6,108.5
N4-C5-C15,117.0
C6-C5-C15,109.1
C5-C6-O7,109.6
C5-C6-C8,113.2
O7-C6-C8,108.2
C6-C8-C9,109.1
C6-C8-C13,111.9
C9-C8-C13,112.3
C8-C9-C10,112.9
C9-C10-S11,111.6